## Isomers (calculated, isolated molecules, 298.15 K, from a machine-learned potential, ±0.8 kJ/mol)

### C5H10N2O2

{"isomer": "O/N=C/[C@@H]1CNCOC1", "relative_enthalpy_kj_per_mol": 0.0}
{"isomer": "O/N=C\\[C@@H]1CNCOC1", "relative_enthalpy_kj_per_mol": 17.8}

### C7H10O3

{"isomer": "CC(=O)/C=C\\CCC(=O)O", "relative_enthalpy_kj_per_mol": 5.2}
{"isomer": "CC(=O)/C=C/CCC(=O)O", "relative_enthalpy_kj_per_mol": 0.0}

### C11H17N3S

{"isomer": "c1n[nH]cc1S[C@@H]1CC[C@@H]2CNCC[C@@H]21", "relative_enthalpy_kj_per_mol": 3.4}
{"isomer": "c1n[nH]cc1S[C@@H]1CC[C@@H]2CNCC[C@H]21", "relative_enthalpy_kj_per_mol": 0.0}
{"isomer": "c1n[nH]cc1S[C@@H]1CC[C@H]2CNCC[C@@H]21", "relative_enthalpy_kj_per_mol": 8.8}
{"isomer": "c1n[nH]cc1S[C@@H]1CC[C@H]2CNCC[C@H]21", "relative_enthalpy_kj_per_mol": 4.1}